Reaction enthalpies from bond strengths, computed (isolated molecules, 298.15 K, bond dissociation enthalpies in kJ/mol, from a machine-learned potential, ±1.9 kJ/mol)

[O-][N+]#CC1CCC1 + CCl → C + [O-][N+]#CC1CC(Cl)C1: ΔH -26.1 kJ/mol
  broken: H-C in [O-][N+]#CC1CCC1 421.3, C-Cl in CCl 349.7
  formed: H-C in C 438.0, C-Cl in [O-][N+]#CC1CC(Cl)C1 359.1

[O-][N+]#CCCO + N → NCC#[N+][O-] + CO: ΔH 54.9 kJ/mol
  broken: C-C in [O-][N+]#CCCO 308.0, N-H in N 448.6
  formed: C-N in NCC#[N+][O-] 300.1, C-H in CO 401.6